Computed bonds broken and formed (isolated molecules, 298.15 K, bond dissociation enthalpies in kJ/mol, ±2 kJ/mol)

CC(=O)OCC(O)CCl + hydrogen sulfide, S → SCCl + CC(=O)OCCO: ΔH 44.6 kJ/mol
  broken: C-C in CC(=O)OCC(O)CCl 343.4, S-H in hydrogen sulfide, S 380.5
  formed: C-S in SCCl 297.5, C-H in CC(=O)OCCO 381.8

CC=COCc1ccc(F)cc1 + hydrogen chloride, Cl → CC=CCl + OCc1ccc(F)cc1: ΔH 10.6 kJ/mol
  broken: C-O in CC=COCc1ccc(F)cc1 417.1, Cl-H in hydrogen chloride, Cl 431.1
  formed: C-Cl in CC=CCl 400.5, O-H in OCc1ccc(F)cc1 437.1

NC(=O)c1ccc(N)cc1 + hydrogen fluoride, F → NC(=O)c1ccc(F)cc1 + ammonia, N: ΔH 32.6 kJ/mol
  broken: C-N in NC(=O)c1ccc(N)cc1 441.1, F-H in hydrogen fluoride, F 570.3
  formed: C-F in NC(=O)c1ccc(F)cc1 530.2, N-H in ammonia, N 448.6

NC(=O)c1ncccc1S + hydrogen, [H][H] → hydrogen sulfide, S + 2-carbamoylpyridine, NC(=O)c1ccccn1: ΔH -48.5 kJ/mol
  broken: S-C in NC(=O)c1ncccc1S 380.1, H-H in hydrogen, [H][H] 435.4
  formed: S-H in hydrogen sulfide, S 380.5, C-H in 2-carbamoylpyridine, NC(=O)c1ccccn1 483.5

C#CCC1C=CCCC1Cc1ccccc1 + hydrogen bromide, Br → BrCc1ccccc1 + C#CCC1C=CCCC1: ΔH 26.8 kJ/mol
  broken: C-C in C#CCC1C=CCCC1Cc1ccccc1 322.2, Br-H in hydrogen bromide, Br 364.7
  formed: C-Br in BrCc1ccccc1 244.8, C-H in C#CCC1C=CCCC1 415.3

CCN1CCC(C)CC1 + hydrogen chloride, Cl → CC1CCN(CCCl)CC1 + hydrogen, [H][H]: ΔH 66.4 kJ/mol
  broken: C-H in CCN1CCC(C)CC1 422.4, Cl-H in hydrogen chloride, Cl 431.1
  formed: C-Cl in CC1CCN(CCCl)CC1 351.7, H-H in hydrogen, [H][H] 435.4